Electron affinities of radicals, calculated (isolated molecules, 298.15 K, machine-learned potential, ±0.6 kcal/mol)

radical,anion,electron affinity (kcal/mol)
COc1ccc([CH]C(=O)CC(O)[SiH3])cc1,COc1ccc([CH-]C(=O)CC(O)[SiH3])cc1,56.6
COc1ccc(CC(=O)[CH]C(O)[SiH3])cc1,COc1ccc(CC(=O)[CH-]C(O)[SiH3])cc1,54.8
COc1ccc(CC(=O)CC([O])[SiH3])cc1,COc1ccc(CC(=O)CC([O-])[SiH3])cc1,58.8
CP(C)[CH]C(=O)CC(O)C(N)=O,CP(C)[CH-]C(=O)CC(O)C(N)=O,63.3
CP(C)CC(=O)[CH]C(O)C(N)=O,CP(C)CC(=O)[CH-]C(O)C(N)=O,62.7
CP(C)CC(=O)C[C](O)C(N)=O,CP(C)CC(=O)C[C-](O)C(N)=O,35.1
CP(C)CC(=O)CC([O])C(N)=O,CP(C)CC(=O)CC([O-])C(N)=O,70.8
CP(C)CC(=O)CC(O)C([NH])=O,CP(C)CC(=O)CC(O)C([NH-])=O,83.5
[CH2]S(=O)(=O)C(O)CC(=O)C[N+](=O)[O-],[CH2-]S(=O)(=O)C(O)CC(=O)C[N+](=O)[O-],69.5
CS(=O)(=O)[C](O)CC(=O)C[N+](=O)[O-],CS(=O)(=O)[C-](O)CC(=O)C[N+](=O)[O-],53.2
CS(=O)(=O)C([O])CC(=O)C[N+](=O)[O-],CS(=O)(=O)C([O-])CC(=O)C[N+](=O)[O-],93.9
CS(=O)(=O)C(O)[CH]C(=O)C[N+](=O)[O-],CS(=O)(=O)C(O)[CH-]C(=O)C[N+](=O)[O-],80.3